Electron affinities of radicals, computed (isolated molecules, 298.15 K, from a machine-learned potential, ±2 kJ/mol)

{"radical": "CN1CCCC1[S]", "anion": "CN1CCCC1[S-]", "electron_affinity_kj_per_mol": 210.8}
{"radical": "[CH2]S(=O)(=O)Oc1cccc(CC(C)C)c1", "anion": "[CH2-]S(=O)(=O)Oc1cccc(CC(C)C)c1", "electron_affinity_kj_per_mol": 264.1}